Computed geometry and vibrations (gas phase, Å, at the energy minimum)

C=C[C@H](O)O/C=C\C(C)(C)C, C9H16O2

Harmonic vibrations (cm^-1): 23, 25, 78, 101, 120, 211, 237, 248, 268, 288, 314, 325, 366, 367, 391, 411, 428, 546, 570, 579, 680, 718, 764, 792, 911, 941, 950, 955, 957, 963, 971, 1002, 1021, 1053, 1064, 1077, 1121, 1164, 1242, 1246, 1282, 1290, 1318, 1330, 1392, 1396, 1403, 1424, 1432, 1450, 1460, 1484, 1490, 1491, 1508, 1509, 1525, 1697, 1725, 3023, 3025, 3034, 3047, 3098, 3102, 3108, 3109, 3112, 3128, 3146, 3160, 3181, 3182, 3259, 3806
Zero-point energy: 620 kJ/mol
Entropy at 298.15 K (vibrations below 60 cm^-1 counted as 60): 467.7 J/(mol K)
Rotational constants (GHz): 2.005, 0.559, 0.495

27
C=C[C@H](O)O/C=C\C(C)(C)C C9H16O2
C -0.7063 1.4442 0.3608
C 0.7578 -1.2209 0.2474
C -0.2961 0.0995 -3.4585
C 0.8396 1.7489 2.2861
H -1.4337 0.8032 -0.1337
H -0.7717 -2.9236 -2.0789
H -1.8026 1.4358 2.8560
O 0.2808 -0.8618 -0.9854
C -0.1464 0.7846 1.6185
H 1.7920 -1.8441 -1.9619
C 0.5758 -0.5141 1.3630
H -0.9308 0.0439 3.5079
H 1.6699 1.9759 1.6176
H 0.0857 1.6710 -0.3515
H -1.1994 2.3779 0.6364
O 0.1742 -2.9913 -1.9176
H 1.2972 -2.1592 0.2700
H -0.5588 0.6866 -2.5916
H -2.0280 -0.1668 2.1402
H 0.3387 2.6835 2.5438
H 0.6003 -1.6517 -4.2052
H 1.0215 -0.9644 2.2435
H -0.5559 0.4828 -4.4342
C 0.7111 -1.6984 -2.0304
C 0.3354 -1.0652 -3.3346
H 1.2475 1.3186 3.2017
C -1.2979 0.5054 2.5903

CS[C@H]1CCC[C@H](C(C)=O)C[C@H]2CC[C@H]21, C13H22OS

Harmonic vibrations (cm^-1): 40, 56, 81, 86, 118, 136, 147, 169, 176, 196, 220, 251, 254, 277, 332, 337, 359, 375, 407, 460, 510, 598, 610, 631, 669, 739, 753, 755, 789, 822, 830, 853, 898, 906, 945, 955, 967, 973, 977, 982, 992, 1013, 1021, 1052, 1063, 1100, 1116, 1127, 1148, 1176, 1183, 1191, 1212, 1221, 1229, 1248, 1253, 1267, 1277, 1296, 1304, 1328, 1341, 1354, 1357, 1362, 1375, 1393, 1396, 1406, 1413, 1425, 1472, 1474, 1486, 1488, 1489, 1489, 1493, 1498, 1508, 1524, 1767, 3014, 3016, 3020, 3022, 3038, 3042, 3044, 3044, 3055, 3058, 3060, 3063, 3073, 3089, 3096, 3111, 3113, 3114, 3121, 3128, 3142, 3162
Zero-point energy: 865 kJ/mol
Entropy at 298.15 K (vibrations below 60 cm^-1 counted as 60): 529.0 J/(mol K)
Rotational constants (GHz): 0.956, 0.328, 0.274

37
CS[C@H]1CCC[C@H](C(C)=O)C[C@H]2CC[C@H]21 C13H22OS
H 1.3513 1.6073 -1.9505
C -3.4587 0.1801 -2.6571
H 0.0819 -1.2717 -1.3200
C 3.5475 1.3473 2.4834
O -3.2182 1.2603 -0.5523
H 2.9067 2.1268 2.8911
H 4.3912 1.1959 3.1527
H -1.0863 -3.3021 0.1727
H 1.2586 -2.4578 0.3981
C -1.1672 0.4902 -1.5179
H 2.8727 0.7502 -0.1488
H 1.4278 2.5532 -0.4828
H -1.6171 -1.6102 -1.4163
C 0.2511 -0.8150 1.4435
C -1.0074 -1.0749 0.5418
H 1.0666 -2.8110 2.1230
H -0.8634 0.5003 -2.5702
H 0.9362 1.2108 1.6478
H 1.7709 -0.4581 -0.7214
H -0.8228 2.5608 -1.1670
H -4.5174 0.1558 -2.4183
H -0.7600 1.5906 0.2703
C -0.4531 1.6107 -0.7757
H -1.9144 -0.5763 0.8846
H -3.2964 0.8476 -3.5053
H -1.4277 -2.7984 1.8412
C 0.6234 -2.3019 1.2704
H -0.1356 -0.7006 2.4590
S 2.6659 -0.2187 2.3890
H -3.1130 -0.8084 -2.9564
C -0.8894 -0.9244 -0.9707
H 3.9263 1.6527 1.5098
C -2.6723 0.7045 -1.4813
C 1.8162 0.4810 -0.1718
C 1.3175 0.2628 1.2571
C -0.8591 -2.5658 0.9425
C 1.0678 1.6063 -0.8944